Calculated forces (±0.009 eV/Å), one bond to hydrogen stretched or pressed. Atoms in the order of the SMILES, hydrogens last

| molecule | bond | relaxed length (Å) | length (Å) | force on H, away from its neighbour (eV/Å) | energy above the relaxed shape (eV) |
| --- | --- | --- | --- | --- | --- |
| CSc1cccc(-c2ccc(C)cc2)c1 | C4–H19 | 1.081 | 0.952 | 6.661 | 0.381 |